Bonds broken and formed (calculated, gas phase, 298.15 K, bond dissociation enthalpies in kJ/mol, ±2 kJ/mol):

C=CC(CCl)OC#N + S (hydrogen sulfide) → C=CS + N#COCCCl: ΔH 27 kJ/mol
  broken: C-C in C=CC(CCl)OC#N 421, S-H in S (hydrogen sulfide) 380
  formed: C-S in C=CS 361, C-H in N#COCCCl 413